**Geometry of Cc1ccc(/C=C/N(C)CC(N)=O)cc1, C12H16N2O (computed, isolated molecules, Å, at the energy minimum)**

31
C12H16N2O
H -2.5476 -2.4932 0.1377
H -0.1944 -1.7118 3.4024
O 1.3536 -4.0349 3.2547
C -0.1008 1.0162 -2.1487
H 0.6308 5.4786 -1.8641
C 1.0448 4.6348 -2.4138
H -1.0260 -3.3885 -0.0356
H 2.4064 -3.3580 1.0972
N -1.1263 -2.0009 1.5712
H -1.0587 -3.2327 3.2507
C -0.7360 -0.4525 -0.2664
C 0.3220 2.2305 -2.6758
C -1.7356 -2.9675 0.6865
N 1.4953 -2.9694 1.2601
H -0.2028 -0.1644 1.7582
C -0.6597 -0.8231 1.0281
H 0.4715 2.3239 -3.7440
H 2.1318 4.7017 -2.3504
H 1.1583 -2.2354 0.6615
C -0.4225 -2.5297 2.7166
H -2.1439 -3.7797 1.2833
H -0.2886 1.8993 1.1084
C 0.5554 3.3298 -1.8530
H 0.7675 4.7407 -3.4610
C -0.3075 0.8522 -0.7760
H 0.4852 4.0182 0.1773
C -0.0949 1.9658 0.0463
H -0.2709 0.1770 -2.8114
C 0.8946 -3.2575 2.4417
H -1.1355 -1.1432 -0.9983
C 0.3344 3.1738 -0.4835

Rotational constants (GHz): 1.533, 0.223, 0.216